# Bond dissociation enthalpies (calculated, isolated molecules, 298.15 K, some bonds left out, ±0.5 kcal/mol)

## COC1C(Br)C1(N)Cl

bond: radicals formed; bond dissociation enthalpy (kcal/mol)
C-H: COC1[C](Br)C1(N)Cl + hydrogen atom, [H]; 105.1
C-H: CO[C]1C(Br)C1(N)Cl + hydrogen atom, [H]; 101.9
N-H: COC1C(Br)C1([NH])Cl + hydrogen atom, [H]; 98.6
C-H: [CH2]OC1C(Br)C1(N)Cl + hydrogen atom, [H]; 98.3
C-N: COC1[C](Cl)C1Br + amino radical, [NH2]; 95.1
C-O: methoxy radical, C[O] + NC1(Cl)[CH]C1Br; 92.5
C-Cl: COC1[C](N)C1Br + chlorine atom, [Cl]; 82.5
C-Br: COC1[CH]C1(N)Cl + bromine atom, [Br]; 75.5

## COC(=O)CS(C)=O

C-H: [CH2]S(=O)CC(=O)OC + hydrogen atom, [H]; 102.2
C-O: methoxy radical, C[O] + CS(=O)C[C]=O; 100.4
C-H: [CH2]OC(=O)CS(C)=O + hydrogen atom, [H]; 100.0
C-H: COC(=O)[CH]S(C)=O + hydrogen atom, [H]; 95.0
C-C: CO[C]=O + [CH2]S(C)=O; 91.5
C-O: methyl radical, [CH3] + CS(=O)CC([O])=O; 89.6
C-S: COC(=O)C[S]=O + methyl radical, [CH3]; 55.7
C-S: [CH2]C(=O)OC + C[S]=O; 48.3

## C#CCC=NCC#C

C-H: [C]#CCC=NCC#C + hydrogen atom, [H]; 133.5
C-H: [C]#CCN=CCC#C + hydrogen atom, [H]; 133.4
C-C: [C]#C + C#CCN=C[CH2]; 113.3
C-C: C#CCC=N[CH2] + [C]#C; 111.0
C-H: C#CC[C]=NCC#C + hydrogen atom, [H]; 98.9
C-H: C#C[CH]C=NCC#C + hydrogen atom, [H]; 81.1
C-H: C#C[CH]N=CCC#C + hydrogen atom, [H]; 80.1
C-C: C#C[CH2] + [CH]=NCC#C; 78.8
C-N: C#CCC=[N] + C#C[CH2]; 62.2

## CSCC(=O)c1cccc(C#N)c1

C-C: CSCC(=O)c1c[c]ccc1 + [C]#N; 132.9
C-H: CSCC(=O)c1cc[c]c(C#N)c1 + hydrogen atom, [H]; 114.7
C-H: CSCC(=O)c1c[c]cc(C#N)c1 + hydrogen atom, [H]; 113.4
C-H: CSCC(=O)c1[c]c(C#N)ccc1 + hydrogen atom, [H]; 113.3
C-H: CSCC(=O)c1[c]ccc(C#N)c1 + hydrogen atom, [H]; 112.1
C-C: CSC[C]=O + N#Cc1c[c]ccc1; 98.2
C-H: [CH2]SCC(=O)c1cccc(C#N)c1 + hydrogen atom, [H]; 94.7
C-H: CS[CH]C(=O)c1cccc(C#N)c1 + hydrogen atom, [H]; 83.4
C-C: [CH2]SC + N#Cc1cccc([C]=O)c1; 77.5
C-S: methyl radical, [CH3] + N#Cc1cccc(C(=O)C[S])c1; 75.5
C-S: C[S] + [CH2]C(=O)c1cccc(C#N)c1; 67.4